## Geometry, calculated (gas phase, Å, at the energy minimum)

26
C12H12F2
H -1.3787 -2.9335 -4.3962
H 2.0947 2.6878 4.5371
C -0.7202 0.0725 -3.1932
H 0.8481 -0.1337 4.2351
C -0.1080 0.0872 -0.8442
F 2.8515 1.1274 5.5158
C 0.4494 0.8201 0.2900
C -1.7959 -1.9340 -4.2805
H 0.1793 1.7356 -2.1834
H -0.5248 -1.7591 0.1903
H -1.6133 -1.3795 -5.1984
C 1.7746 1.7233 4.9293
H -2.8746 -2.0405 -4.1616
C -1.1106 -1.8711 -1.8559
C -0.5790 -1.2294 -0.7506
H 1.4488 2.2019 2.3315
C -1.1956 -1.2314 -3.0970
C 1.1884 0.8371 3.8971
H -0.7669 0.5884 -4.1432
F 0.8781 1.9506 5.9307
C -0.1844 0.7206 -2.0858
H -1.4654 -2.8894 -1.7599
C 1.0906 1.2172 2.6166
H 0.8242 1.8134 0.0621
H 0.1613 -0.5804 1.8493
C 0.5284 0.3987 1.5650

Structure: Cc1ccc(/C=C/C=C/C(F)F)cc1

19
C10H7ClO
C -1.4125 0.2729 0.5288
C 2.6593 2.0531 0.3836
C 0.9890 0.6009 0.0587
C -0.2253 -0.1956 -0.0415
O 2.1137 0.0846 -0.5138
C 3.1146 0.9788 -0.3054
C -2.5647 -0.4874 0.4267
H 0.6929 -1.7902 -1.1428
H 4.0752 0.7068 -0.7012
H 3.2363 2.9089 0.6848
H -1.3813 -3.1227 -1.3065
H 0.5820 2.4483 1.1437
H -3.4889 -2.2825 -0.2954
C -2.5748 -1.7118 -0.2300
C -1.3908 -2.1722 -0.7926
H -1.4440 1.2199 1.0471
C 1.2724 1.8090 0.6229
Cl -4.0300 0.1053 1.1356
C -0.2230 -1.4261 -0.7025

Structure: Clc1cccc(-c2ccco2)c1

28
C8H14N3O2P
H 2.2981 -0.6806 -1.6358
H 0.1324 -2.1431 -2.9978
H 3.1350 0.7068 -0.8982
C 0.8214 1.5228 0.2325
N -0.5915 -1.6193 1.6342
H 1.4054 2.5776 1.9322
H 2.4323 -0.5671 0.1351
H -1.0323 -0.1365 -1.9364
C -1.2730 0.9525 2.7771
C -0.9421 -1.9577 -2.9227
C -1.0245 -0.8356 0.6866
H -0.1976 0.8297 2.8947
H 2.7252 1.5254 1.1787
C 2.3126 -0.0013 -0.7898
O -0.2150 -2.7930 1.0372
C -0.9030 -1.5458 -0.5570
H -1.5778 1.9402 3.1221
P -1.8010 0.7713 1.0357
H -0.7419 2.8953 0.7225
C 1.7101 1.8864 1.1630
H -0.9293 2.0877 -0.8259
H -1.2952 -1.4872 -3.8356
C -0.6062 1.9451 0.2057
H -1.4400 -2.9165 -2.8048
H -1.7817 0.2019 3.3779
N -0.3981 -2.7272 -0.3329
O 1.0637 0.6702 -0.8007
N -1.2860 -1.1022 -1.7976

Structure: C=C(C[P@](C)c1nonc1NC)OC